# Conformers of O=C(Nc1cnc2ncncc2c1B(O)O)N1CCCCC1 (computed, gas phase, atoms numbered as in the SMILES, hydrogens last, machine-learned potential, ±0.4 kJ/mol)

conformer,shape,ΔE (kJ/mol)
1,O1-C2-N3-C4 0°; C2-N3-C4-C5 -45°; C12-C13-B14-O15 -154°; C13-B14-O15-H27 -179°; C13-B14-O16-H28 179°; hydrogen bond N3-H···O15 1.93 Å,0.0
2,O1-C2-N3-C4 0°; C2-N3-C4-C5 -43°; C12-C13-B14-O15 -153°; C13-B14-O15-H27 -178°; C13-B14-O16-H28 179°; hydrogen bond N3-H···O15 1.94 Å,0.1
3,O1-C2-N3-C4 -140°; C2-N3-C4-C5 11°; C12-C13-B14-O15 144°; C13-B14-O15-H27 179°; C13-B14-O16-H28 180°; hydrogen bond N3-H···O15 2.07 Å,7.0
4,O1-C2-N3-C4 -2°; C2-N3-C4-C5 52°; C12-C13-B14-O15 44°; C13-B14-O15-H27 -178°; C13-B14-O16-H28 6°,10.7
5,O1-C2-N3-C4 5°; C2-N3-C4-C5 -41°; C12-C13-B14-O15 -152°; C13-B14-O15-H27 -179°; C13-B14-O16-H28 179°; hydrogen bond N3-H···O15 1.96 Å,15.6